**Electron affinities of radicals (computed, isolated molecules, 298.15 K, ±0.5 kcal/mol)**

radical	anion	electron affinity (kcal/mol)
[CH2]S(=O)(=O)C1CCN(O)CC1	[CH2-]S(=O)(=O)C1CCN(O)CC1	55.3
CS(=O)(=O)[C]1CCN(O)CC1	CS(=O)(=O)[C-]1CCN(O)CC1	45.1
CS(=O)(=O)C1CCN([O])CC1	CS(=O)(=O)C1CCN([O-])CC1	25.4
C[C](OS(C)(=O)=O)C(=O)O	C[C-](OS(C)(=O)=O)C(=O)O	53.6
[CH2]S(=O)(=O)OC(C)C(=O)O	[CH2-]S(=O)(=O)OC(C)C(=O)O	71.8
CC(OS(C)(=O)=O)C([O])=O	CC(OS(C)(=O)=O)C(=O)[O-]	98.0
[CH2]C(=O)OCC(=O)NC[N+](=O)[O-]	[CH2-]C(=O)OCC(=O)NC[N+](=O)[O-]	63.2
CC(=O)O[CH]C(=O)NC[N+](=O)[O-]	CC(=O)O[CH-]C(=O)NC[N+](=O)[O-]	48.9
CC(=O)OCC(=O)[N]C[N+](=O)[O-]	CC(=O)OCC(=O)[N-]C[N+](=O)[O-]	87.1
[O]c1cncnc1	[O-]c1cncnc1	66.6
[NH]CCC=CCC1CC1	[NH-]CCC=CCC1CC1	18.8
[CH2]C(=O)OCC=CCC=C	C=CCC=CCOC([CH2-])=O	42.0
CSc1cccc(C(=O)[CH]OC(C)=O)c1	CSc1cccc(C(=O)[CH-]OC(C)=O)c1	52.2
[CH2]C(=O)OCC(=O)c1cccc(SC)c1	[CH2-]C(=O)OCC(=O)c1cccc(SC)c1	53.3
[CH2]S(=O)(=O)C1=CCCC1	[CH2-]S(=O)(=O)C1=CCCC1	52.6
[CH2]C(=O)OC1CC1C=CC(F)(F)F	[CH2-]C(=O)OC1CC1C=CC(F)(F)F	49.5
CN([NH])c1ccccc1	CN([NH-])c1ccccc1	14.2
[CH2]C(=O)OC1=CC(Cc2ccccc2)C1	[CH2-]C(=O)OC1=CC(Cc2ccccc2)C1	50.2